## Reaction thermochemistry (computed, isolated molecules, 298.15 K, machine-learned potential, ±0.8 kcal/mol)

reaction: type; reaction enthalpy (kcal/mol); ΔG (kcal/mol)
- COC1CCCC(S(C)(=O)=O)O1 + ClCl (chlorine) → COC1CCC(Cl)C(S(C)(=O)=O)O1 + Cl (hydrogen chloride): chlorination of a saturated carbon; -25.8; -25.1
- COC1CCCC(S(C)(=O)=O)O1 + ClCl (chlorine) → COC1OC(S(C)(=O)=O)CCC1Cl + Cl (hydrogen chloride): chlorination of a saturated carbon; -29.7; -29.0
- N#Cc1ccnc(N)n1 + O[N+](=O)[O-] (nitric acid) → N#Cc1cc([N+](=O)[O-])nc(N)n1 + O (water): nitration of the aromatic ring with nitric acid; -25.4; -24.5
- N#Cc1ccnc(N)n1 + O[N+](=O)[O-] (nitric acid) → N#Cc1nc(N)ncc1[N+](=O)[O-] + O (water): nitration of the aromatic ring with nitric acid; -22.2; -21.1
- N#Cc1ccnc(N)n1 + ClCl (chlorine) → N#Cc1cc(Cl)nc(N)n1 + Cl (hydrogen chloride): chlorination of the aromatic ring; -30.3; -29.9
- N#Cc1ccnc(N)n1 + O (water) → NC(=O)c1ccnc(N)n1: addition of water to the C≡N bond; -24.4; -12.9
- N#Cc1ccnc(N)n1 + ClCl (chlorine) → N#Cc1nc(N)ncc1Cl + Cl (hydrogen chloride): chlorination of the aromatic ring; -25.3; -24.9
- O=C1NC(=O)C(C2CCC2)C1CCO + ClCl (chlorine) → O=C1NC(=O)C(C2CCC2)C1C(Cl)CO + Cl (hydrogen chloride): chlorination of a saturated carbon; -29.8; -29.4
- O=C1NC(=O)C(C2CCC2)C1CCO → C=CC1C(=O)NC(=O)C1C1CCC1 + O (water): loss of water; 10.8; -0.8
- O=C1NC(=O)C(C2CCC2)C1CCO + [H][H] (hydrogen) → CCCCC1C(=O)NC(=O)C1CCO: opening of the four-membered ring with hydrogen; -33.7; -26.4
- O=C1NC(=O)C(C2CCC2)C1CCO + C (methane) → CCC1C(=O)NC(=O)C1C1CCC1 + CO (methanol): exchange of groups with methane; 7.0; 4.4
- O=C1NC(=O)C(C2CCC2)C1CCO + C (methane) → CC1C(=O)NC(=O)C1C1CCC1 + CCO (ethanol): exchange of groups with methane; 4.0; 0.9
- O=C1NC(=O)C(C2CCC2)C1CCO → O=CCC1C(=O)NC(=O)C1C1CCC1 + [H][H] (hydrogen): loss of hydrogen from the alcohol; 17.3; 8.2
- O=C1NC(=O)C(C2CCC2)C1CCO + [H][H] (hydrogen) → CCC(C)C1C(=O)NC(=O)C1CCO: opening of the four-membered ring with hydrogen; -33.6; -26.7
- O=C1NC(=O)C(C2CCC2)C1CCO + ClCl (chlorine) → O=C1NC(=O)C(C2CC(Cl)C2)C1CCO + Cl (hydrogen chloride): chlorination of a saturated carbon; -31.1; -30.9
- C1=C(Cc2ccccc2)C1 + Br (hydrogen bromide) → BrC1CC1Cc1ccccc1: addition of hydrogen bromide to the C=C bond; -38.2; -26.6
- C1=C(Cc2ccccc2)C1 + O (water) → OC1CC1Cc1ccccc1: addition of water to the C=C bond; -31.9; -19.6
- C1=C(Cc2ccccc2)C1 + Cl (hydrogen chloride) → ClC1(Cc2ccccc2)CC1: addition of hydrogen chloride to the C=C bond; -38.2; -26.1
- C1=C(Cc2ccccc2)C1 + ClCl (chlorine) → ClC1C=C1Cc1ccccc1 + Cl (hydrogen chloride): chlorination of a saturated carbon; -34.8; -33.9
- C1=C(Cc2ccccc2)C1 + O (water) → OC1(Cc2ccccc2)CC1: addition of water to the C=C bond; -35.6; -23.1
- C1=C(Cc2ccccc2)C1 + ClCl (chlorine) → Clc1ccccc1CC1=CC1 + Cl (hydrogen chloride): chlorination of the aromatic ring; -29.8; -29.0
- C1=C(Cc2ccccc2)C1 + BrBr (bromine) → BrC1CC1(Br)Cc1ccccc1: addition of bromine to the C=C bond; -48.9; -36.2
- C1=C(Cc2ccccc2)C1 + [H][H] (hydrogen) → c1ccc(CC2CC2)cc1 (benzylcyclopropane): hydrogenation of the C=C bond; -52.3; -42.7
- CC(=O)Oc1cc(C(F)(F)F)n[nH]1 + O[N+](=O)[O-] (nitric acid) → CC(=O)Oc1[nH]nc(C(F)(F)F)c1[N+](=O)[O-] + O (water): nitration of the aromatic ring with nitric acid; -21.0; -19.1
- CC(=O)Oc1cc(C(F)(F)F)n[nH]1 + O (water) → CC(=O)O (acetic acid) + Oc1cc(C(F)(F)F)n[nH]1: hydrolysis of the C(=O)-O bond; -1.0; -2.7
- CC(=O)Oc1cc(C(F)(F)F)n[nH]1 + C (methane) → CC (ethane) + O=COc1cc(C(F)(F)F)n[nH]1: exchange of groups with methane; 11.2; 11.0
- CC(=O)Oc1cc(C(F)(F)F)n[nH]1 + ClCl (chlorine) → O=C(CCl)Oc1cc(C(F)(F)F)n[nH]1 + Cl (hydrogen chloride): chlorination of a saturated carbon; -21.4; -20.5
- CC(=O)Oc1cc(C(F)(F)F)n[nH]1 + ClCl (chlorine) → CC(=O)Oc1[nH]nc(C(F)(F)F)c1Cl + Cl (hydrogen chloride): chlorination of the aromatic ring; -23.4; -22.8
- C1Nc2n[nH]nc2CS1 + ClCl (chlorine) → ClC1SCNc2n[nH]nc21 + Cl (hydrogen chloride): chlorination of a saturated carbon; -28.2; -27.6
- C1Nc2n[nH]nc2CS1 + ClCl (chlorine) → ClC1Nc2n[nH]nc2CS1 + Cl (hydrogen chloride): chlorination of a saturated carbon; -31.7; -31.0
- C1Nc2n[nH]nc2CS1 + OO (hydrogen peroxide) → O=S1CNc2n[nH]nc2C1 + O (water): oxidation of the sulfur atom with hydrogen peroxide; -52.3; -50.8
- O=C(CS)NCCc1ccccc1 + ClCl (chlorine) → O=C(CS)NCCc1ccc(Cl)cc1 + Cl (hydrogen chloride): chlorination of the aromatic ring; -29.3; -28.7
- O=C(CS)NCCc1ccccc1 + ClCl (chlorine) → O=C(CS)NCC(Cl)c1ccccc1 + Cl (hydrogen chloride): chlorination of a saturated carbon; -29.1; -28.9
- O=C(CS)NCCc1ccccc1 + O[N+](=O)[O-] (nitric acid) → O=C(CS)NCCc1ccccc1[N+](=O)[O-] + O (water): nitration of the aromatic ring with nitric acid; -28.3; -26.5
- O=C(CS)NCCc1ccccc1 + O[N+](=O)[O-] (nitric acid) → O=C(CS)NCCc1ccc([N+](=O)[O-])cc1 + O (water): nitration of the aromatic ring with nitric acid; -30.4; -28.9
- O=C(CS)NCCc1ccccc1 + O (water) → NCCc1ccccc1 + O=C(O)CS: hydrolysis of the C(=O)-N bond; 10.3; 7.5
- O=C(CS)NCCc1ccccc1 + ClCl (chlorine) → O=C(CS)NCCc1cccc(Cl)c1 + Cl (hydrogen chloride): chlorination of the aromatic ring; -29.2; -28.5
- O=C(CS)NCCc1ccccc1 + ClCl (chlorine) → O=C(NCCc1ccccc1)C(S)Cl + Cl (hydrogen chloride): chlorination of a saturated carbon; -24.5; -24.1
- O=C(CS)NCCc1ccccc1 + C (methane) → CC(=O)NCCc1ccccc1 + CS (methanethiol): exchange of groups with methane; 4.3; 0.7
- O=C(O)C1CC(c2ccccc2)CCC1=O → O=C1CCC(c2ccccc2)CC1 + O=C=O (carbon dioxide): loss of carbon dioxide; -7.2; -18.6
- O=C(O)C1CC(c2ccccc2)CCC1=O + NO (hydroxylamine) → O=C(O)C1CC(c2ccccc2)CCC1=NO + O (water): oxime formation; -11.3; -9.3
- O=C(O)C1CC(c2ccccc2)CCC1=O + O[N+](=O)[O-] (nitric acid) → O=C(O)C1CC(c2ccc([N+](=O)[O-])cc2)CCC1=O + O (water): nitration of the aromatic ring with nitric acid; -30.0; -28.4
- O=C(O)C1CC(c2ccccc2)CCC1=O + C#N (hydrogen cyanide) → N#CC1(O)CCC(c2ccccc2)CC1C(=O)O: addition of hydrogen cyanide to the carbonyl group; -15.4; -3.9
- O=C(O)C1CC(c2ccccc2)CCC1=O + CN (methylamine) → CNC(=O)C1CC(c2ccccc2)CCC1=O + O (water): condensation of the acid with methylamine; -8.9; -8.4
- O=C(O)C1CC(c2ccccc2)CCC1=O + ClCl (chlorine) → O=C(O)C1CC(c2cccc(Cl)c2)CCC1=O + Cl (hydrogen chloride): chlorination of the aromatic ring; -29.3; -28.6
- O=C(O)C1CC(c2ccccc2)CCC1=O + CO (methanol) → COC1(O)CCC(c2ccccc2)CC1C(=O)O: addition of methanol to the carbonyl group; -14.4; -1.1
- O=C(O)C1CC(c2ccccc2)CCC1=O + ClCl (chlorine) → O=C(O)C1CC(c2ccc(Cl)cc2)CCC1=O + Cl (hydrogen chloride): chlorination of the aromatic ring; -29.1; -28.4
- C=CC(SC=Cc1ccncc1)c1ccco1 + Cl (hydrogen chloride) → ClCCC(SC=Cc1ccncc1)c1ccco1: addition of hydrogen chloride to the C=C bond; -16.2; -5.1
- C=CC(SC=Cc1ccncc1)c1ccco1 + Cl (hydrogen chloride) → C=CC(SCC(Cl)c1ccncc1)c1ccco1: addition of hydrogen chloride to the C=C bond; -12.4; -1.0
- C=CC(SC=Cc1ccncc1)c1ccco1 + Br (hydrogen bromide) → BrCCC(SC=Cc1ccncc1)c1ccco1: addition of hydrogen bromide to the C=C bond; -18.7; -7.5
- C=CC(SC=Cc1ccncc1)c1ccco1 + ClCl (chlorine) → C=CC(SC=Cc1ccncc1Cl)c1ccco1 + Cl (hydrogen chloride): chlorination of the aromatic ring; -27.9; -27.2
- C=CC(SC=Cc1ccncc1)c1ccco1 + C (methane) → C(=Cc1ccncc1)SCc1ccco1 + C=CC (propene): exchange of groups with methane; 3.7; 1.0
- C=CC(SC=Cc1ccncc1)c1ccco1 + [H][H] (hydrogen) → CCC(SC=Cc1ccncc1)c1ccco1: hydrogenation of the C=C bond; -31.7; -23.0
- C=CC(SC=Cc1ccncc1)c1ccco1 + BrBr (bromine) → C=CC(SC(Br)C(Br)c1ccncc1)c1ccco1: addition of bromine to the C=C bond; -22.0; -9.6
- C=CC(SC=Cc1ccncc1)c1ccco1 + ClCl (chlorine) → C=CC(Cl)(SC=Cc1ccncc1)c1ccco1 + Cl (hydrogen chloride): chlorination of a saturated carbon; -26.2; -25.5
- O=C(OCS)c1cccc(C2CC2)c1 + ClCl (chlorine) → O=C(OCS)c1cccc(C2(Cl)CC2)c1 + Cl (hydrogen chloride): chlorination of a saturated carbon; -27.8; -27.0
- O=C(OCS)c1cccc(C2CC2)c1 + O[N+](=O)[O-] (nitric acid) → O=C(OCS)c1cccc(C2CC2)c1[N+](=O)[O-] + O (water): nitration of the aromatic ring with nitric acid; -22.8; -21.2
- O=C(OCS)c1cccc(C2CC2)c1 + [H][H] (hydrogen) → CC(C)c1cccc(C(=O)OCS)c1: opening of the three-membered ring with hydrogen; -36.5; -28.6
- O=C(OCS)c1cccc(C2CC2)c1 + C (methane) → Cc1cccc(C2CC2)c1 + O=COCS: exchange of groups with methane; 10.9; 7.7
- O=C(OCS)c1cccc(C2CC2)c1 + O (water) → O=C(O)c1cccc(C2CC2)c1 + OCS: hydrolysis of the C(=O)-O bond; 3.3; 1.3
- O=C(OCS)c1cccc(C2CC2)c1 + ClCl (chlorine) → O=C(OCS)c1cc(C2CC2)ccc1Cl + Cl (hydrogen chloride): chlorination of the aromatic ring; -22.9; -22.5
- O=C(OCS)c1cccc(C2CC2)c1 + ClCl (chlorine) → O=C(OCS)c1cccc(C2CC2)c1Cl + Cl (hydrogen chloride): chlorination of the aromatic ring; -22.9; -22.4
- O=C(OCS)c1cccc(C2CC2)c1 + ClCl (chlorine) → O=C(OCS)c1cccc(C2CC2Cl)c1 + Cl (hydrogen chloride): chlorination of a saturated carbon; -27.9; -27.3